# Reaction enthalpies from bond strengths, calculated (isolated molecules, 298.15 K, bond dissociation enthalpies in kJ/mol, machine-learned potential, ±2 kJ/mol)

NC(=O)C1=CCCC1 + O -> NC(=O)O + C1=CCCC1; broken C-C in NC(=O)C1=CCCC1 430.9, O-H in O 496.4; formed C-O in NC(=O)O 457.1, C-H in C1=CCCC1 476.2; ΔH 927.3 - 933.3 = -6.0 kJ/mol